**Enthalpies of isomers, calculated (isolated molecules, 298.15 K)**

**C7H14S (±0.8 kJ/mol)**

{"isomer": "CS[C@H]1CC[C@H](C)C1", "delta_h_relative_to_the_lowest_isomer_listed_kj_per_mol": 0.2}
{"isomer": "CS[C@H]1CC[C@@H](C)C1", "delta_h_relative_to_the_lowest_isomer_listed_kj_per_mol": 0.0}

**C10H11F3O2 (±1 kJ/mol)**

{"isomer": "CC(=O)C[C@@H]1C=C[C@@H](OC(F)(F)F)C=C1", "delta_h_relative_to_the_lowest_isomer_listed_kj_per_mol": 0.3}
{"isomer": "CC(=O)C[C@@H]1C=C[C@H](OC(F)(F)F)C=C1", "delta_h_relative_to_the_lowest_isomer_listed_kj_per_mol": 0.0}

**C4H8N2O3 (±1.7 kJ/mol)**

{"isomer": "COC[C@H]1CN1[N+](=O)[O-]", "delta_h_relative_to_the_lowest_isomer_listed_kj_per_mol": 390.1}
{"isomer": "COC[C@H]1N[C@@H]1[N+](=O)[O-]", "delta_h_relative_to_the_lowest_isomer_listed_kj_per_mol": 326.2}
{"isomer": "O=[N+]([O-])[C@H]1N[C@@H]1CCO", "delta_h_relative_to_the_lowest_isomer_listed_kj_per_mol": 278.5}
{"isomer": "C[C@H](CC=O)N[N+](=O)[O-]", "delta_h_relative_to_the_lowest_isomer_listed_kj_per_mol": 228.8}
{"isomer": "C[C@H](C[N+](=O)[O-])C(N)=O", "delta_h_relative_to_the_lowest_isomer_listed_kj_per_mol": 91.7}
{"isomer": "C[C@H](CC(N)=O)[N+](=O)[O-]", "delta_h_relative_to_the_lowest_isomer_listed_kj_per_mol": 83.8}
{"isomer": "NC/C(CC(=O)O)=N\\O", "delta_h_relative_to_the_lowest_isomer_listed_kj_per_mol": 5.9}
{"isomer": "COC(=O)C/C(N)=N/O", "delta_h_relative_to_the_lowest_isomer_listed_kj_per_mol": 0.0}

**C4H11N3O2 (±1.7 kJ/mol)**

{"isomer": "NCC[C@H](N)C[N+](=O)[O-]", "delta_h_relative_to_the_lowest_isomer_listed_kj_per_mol": 209.6}
{"isomer": "CN(C)N(CN)C(=O)O", "delta_h_relative_to_the_lowest_isomer_listed_kj_per_mol": 0.0}